## Calculated electron affinities of radicals (gas phase, 298.15 K, ±0.02 eV)

radical: anion | electron affinity (eV)
CN(C)c1coc(C([O])=O)n1: CN(C)c1coc(C(=O)[O-])n1 | 3.840
CN(C)c1coc(C([NH])=O)n1: CN(C)c1coc(C([NH-])=O)n1 | 3.168
CN(C)c1coc(C[O])n1: CN(C)c1coc(C[O-])n1 | 2.224
CN(C)c1coc([NH])n1: CN(C)c1coc([NH-])n1 | 1.750